**Conformers, computed (gas phase, atoms numbered as in the SMILES, hydrogens last, ±0.4 kJ/mol)**

C=CCNC(N)=O:

{"conformer": "1", "shape": "C1-C2-C3-N4 120°; C2-C3-N4-C5 82°; C3-N4-C5-N6 -168°; N4-C5-N6-H14 -166°", "relative_energy_kj_per_mol": 0.00}
{"conformer": "2", "shape": "C1-C2-C3-N4 -7°; C2-C3-N4-C5 90°; C3-N4-C5-N6 -167°; N4-C5-N6-H14 -32°", "relative_energy_kj_per_mol": 1.23}
{"conformer": "3", "shape": "C1-C2-C3-N4 122°; C2-C3-N4-C5 158°; C3-N4-C5-N6 170°; N4-C5-N6-H14 31°", "relative_energy_kj_per_mol": 1.50}
{"conformer": "4", "shape": "C1-C2-C3-N4 4°; C2-C3-N4-C5 86°; C3-N4-C5-N6 -16°; N4-C5-N6-H14 -169°", "relative_energy_kj_per_mol": 1.96}
{"conformer": "5", "shape": "C1-C2-C3-N4 7°; C2-C3-N4-C5 -149°; C3-N4-C5-N6 -170°; N4-C5-N6-H14 -32°", "relative_energy_kj_per_mol": 3.38}

C=CNC(=O)NBr:

{"conformer": "1", "shape": "C1-C2-N3-C4 -179°; C2-N3-C4-O5 -1°; N3-C4-N6-Br7 -33°", "relative_energy_kj_per_mol": 0.00}
{"conformer": "2", "shape": "C1-C2-N3-C4 -4°; C2-N3-C4-O5 1°; N3-C4-N6-Br7 34°", "relative_energy_kj_per_mol": 8.20}
{"conformer": "3", "shape": "C1-C2-N3-C4 173°; C2-N3-C4-O5 1°; N3-C4-N6-Br7 -167°", "relative_energy_kj_per_mol": 12.24}
{"conformer": "4", "shape": "C1-C2-N3-C4 177°; C2-N3-C4-O5 -160°; N3-C4-N6-Br7 61°", "relative_energy_kj_per_mol": 14.41}
{"conformer": "5", "shape": "C1-C2-N3-C4 173°; C2-N3-C4-O5 167°; N3-C4-N6-Br7 -170°", "relative_energy_kj_per_mol": 17.31}

C=CNC(=O)NC#N:

{"conformer": "1", "shape": "C1-C2-N3-C4 -179°; C2-N3-C4-O5 0°; N3-C4-N6-C7 0°", "relative_energy_kj_per_mol": 0.00}
{"conformer": "2", "shape": "C1-C2-N3-C4 1°; C2-N3-C4-O5 0°; N3-C4-N6-C7 0°", "relative_energy_kj_per_mol": 7.64}
{"conformer": "3", "shape": "C1-C2-N3-C4 -179°; C2-N3-C4-O5 0°; N3-C4-N6-C7 179°", "relative_energy_kj_per_mol": 18.74}
{"conformer": "4", "shape": "C1-C2-N3-C4 175°; C2-N3-C4-O5 -158°; N3-C4-N6-C7 37°", "relative_energy_kj_per_mol": 21.11}
{"conformer": "5", "shape": "C1-C2-N3-C4 0°; C2-N3-C4-O5 0°; N3-C4-N6-C7 180°", "relative_energy_kj_per_mol": 26.94}

C=CNC(=O)NC(=C)C:

{"conformer": "1", "shape": "C1-C2-N3-C4 -174°; C2-N3-C4-O5 1°; N3-C4-N6-C7 12°; C4-N6-C7-C8 28°", "relative_energy_kj_per_mol": 0.00}
{"conformer": "2", "shape": "C1-C2-N3-C4 -180°; C2-N3-C4-O5 0°; N3-C4-N6-C7 -180°; C4-N6-C7-C8 0°", "relative_energy_kj_per_mol": 2.53}
{"conformer": "3", "shape": "C1-C2-N3-C4 176°; C2-N3-C4-O5 164°; N3-C4-N6-C7 176°; C4-N6-C7-C8 -1°", "relative_energy_kj_per_mol": 8.78}
{"conformer": "4", "shape": "C1-C2-N3-C4 4°; C2-N3-C4-O5 1°; N3-C4-N6-C7 11°; C4-N6-C7-C8 28°", "relative_energy_kj_per_mol": 9.44}
{"conformer": "5", "shape": "C1-C2-N3-C4 21°; C2-N3-C4-O5 -168°; N3-C4-N6-C7 178°; C4-N6-C7-C8 4°", "relative_energy_kj_per_mol": 11.10}

C=CNC(=O)NCC(=O)O:

{"conformer": "1", "shape": "C1-C2-N3-C4 -178°; C2-N3-C4-O5 -1°; N3-C4-N6-C7 171°; C4-N6-C7-C8 -158°; N6-C7-C8-O9 5°", "relative_energy_kj_per_mol": 0.00}
{"conformer": "2", "shape": "C1-C2-N3-C4 175°; C2-N3-C4-O5 0°; N3-C4-N6-C7 -168°; C4-N6-C7-C8 82°; N6-C7-C8-O9 9°", "relative_energy_kj_per_mol": 1.76}
{"conformer": "3", "shape": "C1-C2-N3-C4 173°; C2-N3-C4-O5 172°; N3-C4-N6-C7 -173°; C4-N6-C7-C8 161°; N6-C7-C8-O9 -6°", "relative_energy_kj_per_mol": 4.70}
{"conformer": "4", "shape": "C1-C2-N3-C4 171°; C2-N3-C4-O5 170°; N3-C4-N6-C7 -170°; C4-N6-C7-C8 77°; N6-C7-C8-O9 12°", "relative_energy_kj_per_mol": 6.62}
{"conformer": "5", "shape": "C1-C2-N3-C4 169°; C2-N3-C4-O5 167°; N3-C4-N6-C7 177°; C4-N6-C7-C8 76°; N6-C7-C8-O9 121°; hydrogen bond O10-H···O5 1.75 Å", "relative_energy_kj_per_mol": 6.63}

C=CNC(=O)NCCO:

{"conformer": "1", "shape": "C1-C2-N3-C4 -175°; C2-N3-C4-O5 -1°; N3-C4-N6-C7 169°; C4-N6-C7-C8 -80°; N6-C7-C8-O9 -61°", "relative_energy_kj_per_mol": 0.00}
{"conformer": "2", "shape": "C1-C2-N3-C4 -176°; C2-N3-C4-O5 -1°; N3-C4-N6-C7 169°; C4-N6-C7-C8 165°; N6-C7-C8-O9 58°", "relative_energy_kj_per_mol": 2.12}
{"conformer": "3", "shape": "C1-C2-N3-C4 171°; C2-N3-C4-O5 0°; N3-C4-N6-C7 -28°; C4-N6-C7-C8 99°; N6-C7-C8-O9 -73°; hydrogen bond N3-H···O9 1.96 Å", "relative_energy_kj_per_mol": 2.18}
{"conformer": "4", "shape": "C1-C2-N3-C4 172°; C2-N3-C4-O5 167°; N3-C4-N6-C7 177°; C4-N6-C7-C8 74°; N6-C7-C8-O9 -79°; hydrogen bond O9-H···O5 1.86 Å", "relative_energy_kj_per_mol": 3.11}
{"conformer": "5", "shape": "C1-C2-N3-C4 176°; C2-N3-C4-O5 2°; N3-C4-N6-C7 -171°; C4-N6-C7-C8 -86°; N6-C7-C8-O9 -61°", "relative_energy_kj_per_mol": 3.71}